**Heats of reaction, computed (gas phase, 298.15 K, ±0.7 kcal/mol)**

reaction	type	heat of reaction (kcal/mol)	Gibbs energy of reaction (kcal/mol)	log10 K
CC(C)(C)CC(=O)OCF + O ⇌ CC(C)(C)CC(=O)O + OCF	hydrolysis of the C(=O)-O bond	0.1	-1.2	0.9
Cc1cc(=O)c2ccccc2o1 + ClCl ⇌ Cc1cc(=O)c2cccc(Cl)c2o1 + Cl	chlorination of the aromatic ring	-27.0	-26.5	19.4